## Computed isomers (gas phase, 298.15 K)

### C12H12N6O4S (±1.4 kJ/mol)

isomer,relative enthalpy (kJ/mol)
NS(=O)(=O)[C@@H](CO)c1c(C#Cn2cnnn2)cccc1/C=N/O,0
NS(=O)(=O)[C@@H](CO)c1c(C#Cn2cnnn2)cccc1/C=N\O,15

### C6H6O4S2 (±2 kJ/mol)

isomer,relative enthalpy (kJ/mol)
CS(=O)(=O)c1cscc1C(=O)O,0
CS(=O)(=O)c1ccc(C(=O)O)s1,2

### C10H11NO2S2 (±1 kJ/mol)

isomer,relative enthalpy (kJ/mol)
C#Cc1nc2c(o1)C[C@@H](OCS)C[C@H]2S,2
C#Cc1nc2c(o1)C[C@@H](OCS)C[C@@H]2S,0

### C8H7N9O2S3 (±1.3 kJ/mol)

isomer,relative enthalpy (kJ/mol)
O=S(=O)(Nc1nnsn1)c1cnn(C/N=C\c2ccns2)n1,31
O=S(=O)(Nc1nnsn1)c1cnn(C/N=C/c2ccns2)n1,0

### C12H11NO2 (±1 kJ/mol)

isomer,relative enthalpy (kJ/mol)
N#C[C@@H]1C[C@H](Cc2ccccc2)C(=O)O1,2
N#C[C@@H]1C[C@@H](Cc2ccccc2)C(=O)O1,0

### C7H10NPS (±1.9 kJ/mol)

isomer,relative enthalpy (kJ/mol)
Nc1ccc([P@@H]CS)cc1,0
CP(C)/C=C/c1cncs1,42
CSC[P@@H]c1ccncc1,45

### C5H10N2O2 (±0.8 kJ/mol)

isomer,relative enthalpy (kJ/mol)
N[C@@H]1C[C@@H](C(=O)O)CN1,7
N[C@@H]1C[C@H](C(=O)O)CN1,0

### C8H16 (±0.8 kJ/mol)

isomer,relative enthalpy (kJ/mol)
C[C@@H]1C[C@H]1C(C)(C)C,0
C[C@@H]1C[C@@H]1C(C)(C)C,17